**Geometry and vibrations, computed (gas phase, Å, at the energy minimum)**

**C=C/C=C\[C@H](C=O)c1ccc(OC)cc1, C13H14O2**

Frequencies (harmonic, cm-1): 14, 29, 53, 82, 106, 122, 123, 158, 206, 215, 255, 271, 332, 351, 375, 419, 433, 468, 548, 556, 606, 644, 671, 727, 742, 746, 812, 822, 828, 845, 913, 928, 941, 945, 979, 988, 1018, 1027, 1031, 1081, 1096, 1127, 1168, 1183, 1196, 1210, 1215, 1239, 1268, 1289, 1296, 1327, 1338, 1355, 1392, 1418, 1453, 1474, 1480, 1507, 1517, 1551, 1629, 1638, 1661, 1696, 1778, 2934, 3017, 3022, 3091, 3147, 3153, 3161, 3167, 3169, 3180, 3191, 3207, 3221, 3244
Zero-point energy: 6.436 eV
Entropy at 298.15 K (vibrations below 60 cm^-1 counted as 60): 512.4 J/(mol K)
Rotational constants (GHz): 0.823, 0.361, 0.284

29
C=C/C=C\[C@H](C=O)c1ccc(OC)cc1 C13H14O2
H -1.1909 0.1602 1.8038
C 2.6212 -0.3072 1.3949
C -1.0937 0.2494 0.7288
H -2.0490 4.0127 -0.5661
H 0.0964 -1.7721 1.7914
C 0.1610 -1.9507 0.7123
H -1.8300 -2.9144 0.7563
H -3.0128 4.2661 -2.0369
H 0.2260 -1.3376 -1.9420
C -1.5232 1.4882 -1.2869
C -1.6483 1.3613 0.0916
C -2.7023 3.5353 -1.2982
O -2.0168 2.5250 -2.0122
H 3.6774 1.3002 2.2716
H 4.7051 0.0297 1.4077
C -0.3017 -0.5864 -1.3688
H 3.6231 -1.8894 0.3110
H -3.5813 3.1328 -0.7920
H 1.6562 0.0758 1.7047
C -0.4128 -0.7284 0.0190
C 2.6476 -1.5478 0.6381
C 1.5739 -2.2866 0.3214
H 1.7028 -3.1998 -0.2439
O -0.4923 -4.1284 -0.1236
C -0.8475 0.5051 -2.0159
H -2.1606 2.1070 0.6789
C 3.7268 0.3793 1.7104
H -0.7632 0.6223 -3.0868
C -0.7910 -3.1014 0.4314

**C#CCOC(=O)OC[C@H]1CO1, C7H8O4**

Frequencies (harmonic, cm-1): 33, 47, 74, 90, 100, 221, 233, 279, 300, 351, 361, 416, 529, 642, 645, 692, 696, 804, 835, 884, 898, 936, 952, 1012, 1027, 1053, 1110, 1149, 1161, 1173, 1198, 1278, 1296, 1307, 1320, 1394, 1419, 1465, 1486, 1501, 1538, 1807, 2185, 3092, 3093, 3126, 3141, 3150, 3158, 3229, 3462
Zero-point energy: 3.927 eV
Entropy at 298.15 K (vibrations below 60 cm^-1 counted as 60): 440.2 J/(mol K)
Rotational constants (GHz): 2.144, 0.607, 0.519

19
C#CCOC(=O)OC[C@H]1CO1 C7H8O4
H -0.2247 -2.4817 -0.5896
C 1.8302 1.3223 2.0752
O -0.2450 1.8426 1.0014
H 3.9870 0.6864 1.8000
O -0.5728 -0.3930 1.0735
C 2.9773 0.9875 1.9297
C -0.5788 -0.9354 -2.1024
H -0.0801 1.0537 2.9090
H 0.4051 2.7480 2.6701
O -0.9051 -2.2317 -2.5949
H -2.1415 -0.9666 -0.6466
C -0.6652 0.6688 0.5190
C 0.4447 1.7458 2.2548
H -2.4514 0.0988 -2.0399
O -1.2166 0.8989 -0.6710
C 0.0822 -2.1178 -1.5601
C -1.6952 -0.2711 -1.3532
H 1.0907 -2.3509 -1.8737
H -0.0407 -0.3046 -2.8012

**C=C/C(CCCO)=N/O, C6H11NO2**

Frequencies (harmonic, cm-1): 52, 129, 148, 164, 174, 263, 307, 335, 382, 418, 486, 490, 532, 574, 608, 732, 746, 844, 882, 939, 947, 970, 1023, 1034, 1053, 1099, 1110, 1185, 1208, 1297, 1310, 1314, 1364, 1380, 1396, 1417, 1442, 1468, 1482, 1510, 1514, 1655, 1682, 3013, 3041, 3071, 3092, 3100, 3131, 3160, 3184, 3251, 3789, 3841
Zero-point energy: 4.633 eV
Entropy at 298.15 K (vibrations below 60 cm^-1 counted as 60): 400.3 J/(mol K)
Rotational constants (GHz): 2.264, 1.245, 0.909

20
C=C/C(CCCO)=N/O C6H11NO2
N -0.3578 1.6077 -1.1328
H 0.5522 -0.8424 -1.5005
H -2.3111 -1.2734 0.8551
C -0.7858 0.5269 -0.5789
H 2.3649 0.4402 -0.8985
C -2.6796 -0.2583 0.8173
C -2.0364 0.7101 0.1581
C 1.8363 -0.0879 0.8765
C 0.7221 -1.0937 0.6358
H -0.8533 -1.5784 -0.7554
H 1.4151 0.9083 1.0469
H 2.3891 -0.3680 1.7717
H -2.4314 1.7174 0.1442
O 2.7748 -0.0549 -0.1828
H 1.0154 2.2803 -2.1924
O 0.8530 1.4089 -1.8239
C -0.0970 -0.8040 -0.6293
H -3.5999 -0.0474 1.3405
H 0.0670 -1.1048 1.5097
H 1.1625 -2.0866 0.5385

**C=C/C(CCCO)=N\O, C6H11NO2**

Frequencies (harmonic, cm-1): 55, 96, 122, 150, 181, 268, 286, 335, 364, 410, 466, 477, 534, 546, 644, 750, 765, 819, 875, 952, 957, 981, 1028, 1033, 1056, 1100, 1108, 1192, 1207, 1292, 1314, 1331, 1352, 1381, 1408, 1420, 1435, 1454, 1484, 1506, 1516, 1644, 1680, 3019, 3040, 3068, 3090, 3103, 3119, 3158, 3216, 3250, 3759, 3846
Zero-point energy: 4.627 eV
Entropy at 298.15 K (vibrations below 60 cm^-1 counted as 60): 406.0 J/(mol K)
Rotational constants (GHz): 1.993, 1.310, 0.909

20
C=C/C(CCCO)=N\O C6H11NO2
C 0.9361 0.1169 0.7486
O -2.6654 -0.0421 1.0548
C -0.4747 -0.3999 0.7412
H 1.5027 -0.2242 -1.3223
H 0.8517 2.0619 -2.1249
H 2.3701 1.0807 -0.5173
N -1.3569 0.4547 1.1296
O 0.1215 2.6836 -0.3511
H 1.6134 -0.6552 1.1129
H 0.9823 0.9439 1.4547
H -3.1799 0.6950 1.3897
C 0.1175 -2.6257 -0.1391
H -0.1767 -3.6063 -0.4830
H 1.1743 -2.4002 -0.1392
C -0.8023 -1.7432 0.2668
C 0.4167 1.6153 -1.2326
H -0.4703 2.3342 0.3245
C 1.3914 0.6127 -0.6291
H -1.8483 -2.0081 0.2502
H -0.5032 1.1058 -1.5344

**CCc1cccc(S(=O)(=O)OC)c1, C9H12O3S**

Frequencies (harmonic, cm-1): 23, 28, 74, 109, 127, 154, 173, 228, 256, 291, 316, 321, 335, 406, 454, 486, 525, 550, 601, 624, 701, 710, 789, 794, 815, 865, 920, 946, 994, 1004, 1016, 1059, 1072, 1093, 1114, 1129, 1185, 1188, 1204, 1214, 1250, 1274, 1329, 1342, 1362, 1415, 1425, 1463, 1474, 1496, 1503, 1505, 1513, 1514, 1519, 1627, 1649, 3040, 3047, 3055, 3088, 3121, 3123, 3147, 3174, 3184, 3187, 3200, 3218
Zero-point energy: 5.464 eV
Entropy at 298.15 K (vibrations below 60 cm^-1 counted as 60): 475.6 J/(mol K)
Rotational constants (GHz): 1.292, 0.450, 0.404

25
CCc1cccc(S(=O)(=O)OC)c1 C9H12O3S
H 2.5841 0.3705 -3.6639
C 2.5432 -0.1336 -2.7058
H -2.2024 2.3210 1.3587
H -0.2099 1.6841 2.5856
O -0.0782 -2.6138 -1.8806
O 1.3339 -0.9116 -2.7379
C -2.2591 1.3709 0.8260
H 3.4022 -0.7853 -2.5770
H -2.5842 1.5932 -0.1910
C 0.6883 -0.7739 -0.2160
C 1.6195 -0.5267 0.7851
H 2.5722 -1.0350 0.7690
C 0.0417 0.9898 1.7940
C -0.8946 0.7402 0.7879
H 1.9896 0.5708 2.5891
C -3.2817 0.4598 1.5033
C 1.2834 0.3657 1.7975
S 1.0835 -1.8857 -1.5183
H -3.3653 -0.4866 0.9706
H -4.2646 0.9274 1.5262
H 2.4949 0.5976 -1.9000
H -1.2619 -0.3837 -1.0136
O 2.3061 -2.5407 -1.1926
H -2.9823 0.2402 2.5275
C -0.5583 -0.1547 -0.2236